Computed proton affinities (isolated molecules, 298.15 K, machine-learned potential, ±2 kJ/mol):

CC(=O)C1CC(Cc2ccccc2)CCC1=O

ion formed	atom	proton affinity (kJ/mol)
CC(=O)C1CC(Cc2ccccc2)CCC1=[OH+]	O	896
CC(=[OH+])C1CC(Cc2ccccc2)CCC1=O	O	893

CC(=O)OCCC1CCC1

ion formed	atom	proton affinity (kJ/mol)
CC(=[OH+])OCCC1CCC1	O	839
CC(=O)[OH+]CCC1CCC1	O	768

CC(C)C(CN(C)C)C(=O)O

ion formed	atom	proton affinity (kJ/mol)
CC(C)C(C[NH+](C)C)C(=O)O	N	980

CC(=O)NC1OC1CN

ion formed	atom	proton affinity (kJ/mol)
CC(=O)NC1OC1C[NH3+]	N	947
CC(=[OH+])NC1OC1CN	O	915

CSC(NC(=O)c1ccccc1)C(F)(F)F

ion formed	atom	proton affinity (kJ/mol)
CSC(NC(=[OH+])c1ccccc1)C(F)(F)F	O	879
C[SH+]C(NC(=O)c1ccccc1)C(F)(F)F	S	818